Computed proton affinities (isolated molecules, 298.15 K, machine-learned potential, ±0.5 kcal/mol)

COC(CC(F)F)=NCCCl:

ion formed,atom,proton affinity (kcal/mol)
COC(CC(F)F)=[NH+]CCCl,N,223.3
C[OH+]C(CC(F)F)=NCCCl,O,185.1

COC(CC(F)F)=NC[SiH3]:

ion formed,atom,proton affinity (kcal/mol)
COC(CC(F)F)=[NH+]C[SiH3],N,225.2
C[OH+]C(CC(F)F)=NC[SiH3],O,187.3

COC(CC(N)=O)=NCC(F)(F)F:

ion formed,atom,proton affinity (kcal/mol)
COC(CC(N)=O)=[NH+]CC(F)(F)F,N,226.5
COC(CC(N)=[OH+])=NCC(F)(F)F,O,211.5

COC(CC(N)=O)=NCCCl:

ion formed,atom,proton affinity (kcal/mol)
COC(CC(N)=O)=[NH+]CCCl,N,232.3
COC(CC(N)=[OH+])=NCCCl,O,217.3

COC(CC(N)=O)=NCOC(F)(F)F:

ion formed,atom,proton affinity (kcal/mol)
COC(CC(N)=O)=[NH+]COC(F)(F)F,N,226.4

COC(CC1CC1)=NCO:

ion formed,atom,proton affinity (kcal/mol)
COC(CC1CC1)=[NH+]CO,N,231.3
C[OH+]C(CC1CC1)=NCO,O,198.1
COC(CC1CC1)=NC[OH2+],O,196.0